Computed proton affinities (isolated molecules, 298.15 K, ±2 kJ/mol):

COC(=O)C=CC(F)F:

ion formed,atom,proton affinity (kJ/mol)
COC(=[OH+])C=CC(F)F,O,808
C[OH+]C(=O)C=CC(F)F,O,730

CC(=O)OC=COCc1ccccc1:

ion formed,atom,proton affinity (kJ/mol)
CC(=[OH+])OC=COCc1ccccc1,O,874
CC(=O)OC=C[OH+]Cc1ccccc1,O,811
CC(=O)[OH+]C=COCc1ccccc1,O,795